Conformers of C=C[C@@H](S/C=C/CC(=O)O)c1ccc(C#N)cc1 (calculated, isolated molecules, atoms numbered as in the SMILES, hydrogens last, machine-learned potential, ±0.004 eV)

conformer: shape, energy above the lowest (eV)
- 1: C1-C2-C3-S4 121°; C2-C3-S4-C5 88°; C3-S4-C5-C6 112°; C5-C6-C7-C8 124°; C6-C7-C8-O9 44°, 0.000
- 2: C1-C2-C3-S4 108°; C2-C3-S4-C5 174°; C3-S4-C5-C6 86°; C5-C6-C7-C8 113°; C6-C7-C8-O9 -7°, 0.028
- 3: C1-C2-C3-S4 114°; C2-C3-S4-C5 -62°; C3-S4-C5-C6 -144°; C5-C6-C7-C8 124°; C6-C7-C8-O9 8°, 0.031
- 4: C1-C2-C3-S4 -129°; C2-C3-S4-C5 58°; C3-S4-C5-C6 143°; C5-C6-C7-C8 38°; C6-C7-C8-O9 12°, 0.045
- 5: C1-C2-C3-S4 121°; C2-C3-S4-C5 74°; C3-S4-C5-C6 -135°; C5-C6-C7-C8 124°; C6-C7-C8-O9 8°, 0.065